**Computed proton affinities of CSc1nn(C(N)=O)c(C(=O)Oc2ccccc2)c1S (gas phase, 298.15 K, ±3 kJ/mol)**

| ion formed | atom | proton affinity (kJ/mol) |
| --- | --- | --- |
| CSc1nn(C(N)=[OH+])c(C(=O)Oc2ccccc2)c1S | O | 941 |
| CSc1[nH+]n(C(N)=O)c(C(=O)Oc2ccccc2)c1S | N | 914 |
| C[SH+]c1nn(C(N)=O)c(C(=O)Oc2ccccc2)c1S | S | 812 |